Relaxed molecules: calculated positions (Å); atoms in the order of the SMILES, hydrogens last

22
C7H9NO5
C -1.832 -0.896 1.729
C -0.779 -0.129 2.002
O 0.226 0.246 1.161
C 0.262 -0.357 -0.120
C -0.655 0.304 -1.100
C -1.339 1.408 -0.834
N -2.192 2.004 -1.851
O -2.273 1.471 -2.948
O -2.778 3.027 -1.520
C 1.703 -0.246 -0.589
C 2.600 -1.147 0.220
O 2.256 -2.172 0.745
O 3.862 -0.686 0.258
H -2.528 -1.104 2.523
H -2.031 -1.319 0.757
H -0.615 0.300 2.979
H 0.005 -1.416 -0.031
H -0.745 -0.138 -2.085
H -1.354 1.948 0.096
H 1.788 -0.551 -1.634
H 2.043 0.785 -0.516
H 4.375 -1.332 0.760

Bonds of each atom but hydrogen, with their lengths:
C1: C2 1.331, H14 1.076, H15 1.079
C2: C1 1.331, O3 1.363, H16 1.080
O3: C2 1.363, C4 1.416
C4: O3 1.416, C5 1.496, C10 1.519, H17 1.093
C5: C4 1.496, C6 1.326, H18 1.083
C6: C5 1.326, N7 1.455, H19 1.076
N7: C6 1.455, O8 1.222, O9 1.225
O8: N7 1.222
O9: N7 1.225
C10: C4 1.519, C11 1.507, H20 1.092, H21 1.088
C11: C10 1.507, O12 1.202, O13 1.344
O12: C11 1.202
O13: C11 1.344, H22 0.966

Double bonds: C1=C2, C5=C6, N7=O8, C11=O12

SMILES: C=CO[C@@H](/C=C/[N+](=O)[O-])CC(=O)O


27
C13H12OS
C 0.473 -2.651 -4.321
O 1.361 -2.424 -3.245
C 0.904 -1.655 -2.221
C -0.350 -1.054 -2.184
C -0.709 -0.283 -1.079
C 0.156 -0.099 -0.003
C -0.236 0.721 1.161
C -1.549 0.718 1.638
C -1.921 1.488 2.731
C -0.978 2.280 3.385
S -1.513 3.221 4.776
C 0.337 2.292 2.922
C 0.697 1.524 1.824
C 1.412 -0.715 -0.064
C 1.785 -1.481 -1.152
H -0.436 -3.151 -3.984
H 0.209 -1.718 -4.821
H 1.004 -3.295 -5.015
H -1.048 -1.164 -3.000
H -1.678 0.198 -1.073
H -2.289 0.089 1.161
H -2.942 1.463 3.086
H -0.337 3.803 5.028
H 1.079 2.908 3.410
H 1.716 1.563 1.464
H 2.098 -0.612 0.767
H 2.750 -1.966 -1.194

Bonds of each atom but hydrogen, with their lengths:
C1: O2 1.413, H16 1.091, H17 1.091, H18 1.086
O2: C1 1.413, C3 1.360
C3: O2 1.360, C4 1.391, C15 1.396
C4: C3 1.391, C5 1.394, H19 1.079
C5: C4 1.394, C6 1.393, H20 1.082
C6: C5 1.393, C7 1.477, C14 1.400
C7: C6 1.477, C8 1.397, C13 1.398
C8: C7 1.397, C9 1.388, H21 1.082
C9: C8 1.388, C10 1.394, H22 1.081
C10: C9 1.394, S11 1.763, C12 1.394
S11: C10 1.763, H23 1.336
C12: C10 1.394, C13 1.387, H24 1.081
C13: C7 1.398, C12 1.387, H25 1.081
C14: C6 1.400, C15 1.382, H26 1.082
C15: C3 1.396, C14 1.382, H27 1.081

Aromatic bonds: C3:C4, C3:C15, C4:C5, C5:C6, C6:C14, C7:C8, C7:C13, C8:C9, C9:C10, C10:C12, C12:C13, C14:C15

SMILES: COc1ccc(-c2ccc(S)cc2)cc1